Conformers, calculated (gas phase, atoms numbered as in the SMILES, hydrogens last, ±0.004 eV)

**C=CC[C@@](O)(C#N)C(=O)O**

conformer	shape	energy above the lowest (eV)
1	C1-C2-C3-C4 116°; C2-C3-C4-O5 64°; C3-C4-O5-H16 -132°; C3-C4-C8-O9 124°; C4-C8-O10-H17 -180°; hydrogen bond O5-H···O9 2.04 Å	0.000
2	C1-C2-C3-C4 -116°; C2-C3-C4-O5 -57°; C3-C4-O5-H16 -135°; C3-C4-C8-O9 125°; C4-C8-O10-H17 -178°; hydrogen bond O5-H···O9 2.05 Å	0.041
3	C1-C2-C3-C4 105°; C2-C3-C4-O5 -58°; C3-C4-O5-H16 38°; C3-C4-C8-O9 -63°; C4-C8-O10-H17 3°; hydrogen bond O10-H···O5 1.90 Å	0.072
4	C1-C2-C3-C4 -125°; C2-C3-C4-O5 -176°; C3-C4-O5-H16 -107°; C3-C4-C8-O9 100°; C4-C8-O10-H17 177°; hydrogen bond O5-H···O9 2.04 Å	0.082
5	C1-C2-C3-C4 -13°; C2-C3-C4-O5 68°; C3-C4-O5-H16 -146°; C3-C4-C8-O9 133°; C4-C8-O10-H17 -178°; hydrogen bond O5-H···O9 2.11 Å	0.099

**C/C=N/C(=O)C[C@@H]1CO1**

conformer	shape	energy above the lowest (eV)
1	C2-N3-C4-O5 61°; N3-C4-C6-C7 37°; C4-C6-C7-C8 132°	0.000
2	C2-N3-C4-O5 -51°; N3-C4-C6-C7 -164°; C4-C6-C7-C8 152°	0.004
3	C2-N3-C4-O5 47°; N3-C4-C6-C7 176°; C4-C6-C7-C8 -96°	0.009
4	C2-N3-C4-O5 -48°; N3-C4-C6-C7 -177°; C4-C6-C7-C8 -96°	0.010
5	C2-N3-C4-O5 49°; N3-C4-C6-C7 -71°; C4-C6-C7-C8 -91°	0.030

**N#CCCC1CCC1**

conformer	shape	energy above the lowest (eV)
1	C2-C3-C4-C5 -62°; C3-C4-C5-C6 -171°	0.000
2	C2-C3-C4-C5 -179°; C3-C4-C5-C6 68°	0.014
3	C2-C3-C4-C5 -66°; C3-C4-C5-C6 178°	0.023
4	C2-C3-C4-C5 -63°; C3-C4-C5-C6 -173°	0.040
5	C2-C3-C4-C5 179°; C3-C4-C5-C6 -173°	0.049

**O=C1N[C@@H](c2ccc(F)cc2)[C@@H]1c1ccncc1**

conformer	shape	energy above the lowest (eV)
1	N3-C4-C5-C6 33°; C4-C12-C13-C14 -105°	0.000
2	N3-C4-C5-C6 -148°; C4-C12-C13-C14 59°	0.000
3	N3-C4-C5-C6 40°; C4-C12-C13-C14 -134°	0.003
4	N3-C4-C5-C6 35°; C4-C12-C13-C14 -58°	0.009

**O=C1N[C@@H](c2ccc(F)cc2)[C@H]1c1ccncc1**

conformer	shape	energy above the lowest (eV)
1	N3-C4-C5-C6 34°; C4-C12-C13-C14 111°	0.000
2	N3-C4-C5-C6 30°; C4-C12-C13-C14 105°	0.000

**COCCC(=O)O[C@@H](C)CC1CC1**

conformer	shape	energy above the lowest (eV)
1	C1-O2-C3-C4 -172°; O2-C3-C4-C5 68°; C3-C4-C5-O6 43°; C4-C5-O7-C8 -180°; C5-O7-C8-C9 84°	0.000
2	C1-O2-C3-C4 -173°; O2-C3-C4-C5 68°; C3-C4-C5-O6 43°; C4-C5-O7-C8 -178°; C5-O7-C8-C9 84°	0.007
3	C1-O2-C3-C4 172°; O2-C3-C4-C5 -70°; C3-C4-C5-O6 -32°; C4-C5-O7-C8 177°; C5-O7-C8-C9 130°	0.012
4	C1-O2-C3-C4 77°; O2-C3-C4-C5 65°; C3-C4-C5-O6 58°; C4-C5-O7-C8 180°; C5-O7-C8-C9 87°	0.043
5	C1-O2-C3-C4 180°; O2-C3-C4-C5 -177°; C3-C4-C5-O6 125°; C4-C5-O7-C8 -180°; C5-O7-C8-C9 82°	0.057